Computed isomers (gas phase, 298.15 K, machine-learned potential, ±0.3 kcal/mol)

C8H11NO:

isomer	relative enthalpy (kcal/mol)
CC#C/C=C/N(C)CC=O	0.3
CC#C/C=C\N(C)CC=O	0.0

C16H25N3O3:

isomer	relative enthalpy (kcal/mol)
Cn1ncnc1CC[C@]12C[C@H](CO[C@@H]3CCCOCO3)[C@H]1C2	0.4
Cn1ncnc1CC[C@]12C[C@@H](CO[C@H]3CCCOCO3)[C@H]1C2	0.0

C11H13NO5:

isomer	relative enthalpy (kcal/mol)
COC(=O)c1nc2c(o1)CC[C@H](/C=C\CO)O2	1.2
COC(=O)c1nc2c(o1)CC[C@H](/C=C/CO)O2	0.0